Effects of one substituent, calculated (isolated molecules, 298.15 K, from a machine-learned potential, ±0.6 kcal/mol):

Addition of methanol to the carbonyl group with CO

substituent,molecule,product,reaction enthalpy (kcal/mol)
amino,CC#CCC(=O)CN,CC#CCC(O)(CN)OC,-13.1
dimethylamino,CC#CCC(=O)CN(C)C,CC#CCC(O)(CN(C)C)OC,-12.8
H,CC#CCC(C)=O,CC#CCC(C)(O)OC,-10.3
cyclopropyl,CC#CCC(=O)CC1CC1,CC#CCC(O)(CC1CC1)OC,-10.2
dihydroxyboryl,CC#CCC(=O)CB(O)O,CC#CCC(O)(CB(O)O)OC,-9.1
methoxymethyl,CC#CCC(=O)CCOC,CC#CCC(O)(CCOC)OC,-9.0
hydroxymethyl,CC#CCC(=O)CCO,CC#CCC(O)(CCO)OC,-8.1

Bond dissociation enthalpy

substituent,molecule,product,bond dissociation enthalpy (kcal/mol)
dimethylamino,CN(C)c1cccc(OCC(C)(C)C)c1,CN(C)c1[c]c(OCC(C)(C)C)ccc1 + [H],111.4
methyl,Cc1cccc(OCC(C)(C)C)c1,Cc1[c]c(OCC(C)(C)C)ccc1 + [H],112.6
acetyl,CC(=O)c1cccc(OCC(C)(C)C)c1,CC(=O)c1[c]c(OCC(C)(C)C)ccc1 + [H],112.6
acetamido,CC(=O)Nc1cccc(OCC(C)(C)C)c1,CC(=O)Nc1[c]c(OCC(C)(C)C)ccc1 + [H],112.6
methoxycarbonyl,COC(=O)c1cccc(OCC(C)(C)C)c1,COC(=O)c1[c]c(OCC(C)(C)C)ccc1 + [H],113.9
ethynyl,C#Cc1cccc(OCC(C)(C)C)c1,C#Cc1[c]c(OCC(C)(C)C)ccc1 + [H],114.0
carboxy,CC(C)(C)COc1cccc(C(=O)O)c1,CC(C)(C)COc1[c]c(C(=O)O)ccc1 + [H],114.1
nitro,CC(C)(C)COc1cccc([N+](=O)[O-])c1,CC(C)(C)COc1[c]c([N+](=O)[O-])ccc1 + [H],115.6

substituent,molecule,product,bond dissociation enthalpy (kcal/mol)
aminomethyl,CCNC(=O)NCCN,CC[NH] + NCCN[C]=O,93.1
ethyl,CCCNC(=O)NCC,CCCN[C]=O + CC[NH],93.5
amino,CCNC(=O)NCN,CC[NH] + NCN[C]=O,93.9
benzyl,CCNC(=O)NCCc1ccccc1,CC[NH] + O=[C]NCCc1ccccc1,94.5
hydroxymethyl,CCNC(=O)NCCO,CC[NH] + O=[C]NCCO,94.9
chloro,CCNC(=O)NCCl,CC[NH] + O=[C]NCCl,96.1
bromo,CCNC(=O)NCBr,CC[NH] + O=[C]NCBr,96.8
methylsulfonyl,CCNC(=O)NCS(C)(=O)=O,CC[NH] + CS(=O)(=O)CN[C]=O,97.2